## Computed bond dissociation enthalpy by substituent (isolated molecules, 298.15 K, ±2 kJ/mol)

substituent: molecule | product | bond dissociation enthalpy (kJ/mol)
ethyl: CCc1ccncc1S | CCc1[c]cncc1S + [H] | 471.7
vinyl: C=Cc1ccncc1S | C=Cc1[c]cncc1S + [H] | 472.0
cyclopropyl: Sc1cnccc1C1CC1 | Sc1cnc[c]c1C1CC1 + [H] | 472.2
amino: Nc1ccncc1S | Nc1[c]cncc1S + [H] | 474.3
methoxycarbonyl: COC(=O)c1ccncc1S | COC(=O)c1[c]cncc1S + [H] | 474.5
formyl: O=Cc1ccncc1S | O=Cc1[c]cncc1S + [H] | 474.6
acetoxy: CC(=O)Oc1ccncc1S | CC(=O)Oc1[c]cncc1S + [H] | 478.4
chloro: Sc1cnccc1Cl | Sc1cnc[c]c1Cl + [H] | 479.0